**Proton affinities (calculated, gas phase, 298.15 K, ±0.5 kcal/mol)**

COC(=O)c1cc(P(C)C)[nH]n1

ion formed,atom,proton affinity (kcal/mol)
COC(=O)c1cc(P(C)C)[nH][nH+]1,N,218.5
COC(=O)c1cc([PH+](C)C)[nH]n1,P,217.9
COC(=[OH+])c1cc(P(C)C)[nH]n1,O,212.3
C[OH+]C(=O)c1cc(P(C)C)[nH]n1,O,193.7

COC(=O)c1ccn[nH]1

ion formed,atom,proton affinity (kcal/mol)
COC(=O)c1cc[nH+][nH]1,N,211.2
COC(=[OH+])c1ccn[nH]1,O,194.9
C[OH+]C(=O)c1ccn[nH]1,O,173.2

COCc1cc(-c2ccc(C(F)(F)F)cc2)[nH]n1

ion formed,atom,proton affinity (kcal/mol)
COCc1cc(-c2ccc(C(F)(F)F)cc2)[nH][nH+]1,N,222.3
C[OH+]Cc1cc(-c2ccc(C(F)(F)F)cc2)[nH]n1,O,204.6